A distorted molecule, calculated positions (Å) and forces (eV/Å, ±0.009). Atoms in the order of the SMILES, hydrogens last

# CN(/C=C/CC(=O)O)Cc1ccc(C#N)cc1

Energy above the relaxed shape: 2.132 eV

atom x y z Fx Fy Fz
C1 -1.448 0.749 2.011 0.398 -7.435 -2.299
N2 -1.746 0.819 0.563 0.150 1.176 3.303
C3 -1.032 1.712 -0.071 3.149 4.672 -3.375
C4 -0.060 2.591 0.361 -1.679 -2.926 3.316
C5 0.755 3.435 -0.476 0.492 3.400 0.589
C6 2.103 2.871 -0.793 -0.841 5.275 -1.173
O7 2.429 1.775 -0.862 1.334 -5.312 0.255
O8 2.926 3.890 -1.225 -1.364 0.498 0.814
C9 -2.068 -0.297 -0.168 -3.215 -4.852 -0.927
C10 -1.078 -1.517 -0.214 2.398 3.928 0.024
C11 -1.439 -2.811 -0.015 1.757 0.633 -0.233
C12 -0.461 -3.827 -0.007 -1.177 -0.556 -0.626
C13 0.847 -3.533 -0.240 0.851 2.606 -0.252
C14 1.845 -4.556 -0.310 0.424 -0.477 0.420
N15 2.641 -5.407 -0.254 -0.475 0.564 -0.233
C16 1.234 -2.103 -0.400 0.516 -2.966 0.208
C17 0.347 -1.095 -0.383 -3.086 -2.673 0.408
H18 -2.172 -0.003 2.417 0.403 0.750 -0.143
H19 -0.440 0.224 2.190 -1.069 0.823 -0.390
H20 -1.459 1.553 2.577 -0.416 4.296 1.742
H21 -1.238 1.848 -1.161 -0.098 -0.559 0.772
H22 0.209 2.439 1.469 -0.062 0.646 -1.794
H23 0.976 4.515 0.004 -0.640 -2.327 -0.993
H24 0.254 3.655 -1.427 0.237 -0.074 0.038
H25 3.730 3.477 -1.471 1.329 -0.618 -0.470
H26 -3.006 -0.781 0.298 0.965 0.802 -0.679
H27 -2.373 -0.059 -1.234 0.522 0.143 1.275
H28 -2.458 -2.969 0.091 -1.694 -0.838 0.348
H29 -0.796 -4.856 0.019 0.163 -0.015 0.295
H30 2.270 -1.905 -0.527 0.715 0.110 -0.111
H31 0.692 -0.112 -0.492 0.015 1.301 -0.108

Bond to hydrogen, length, relaxed length, force on H away from its neighbour:
C1–H18 1.120 1.089 -0.816
C1–H19 1.151 1.096 -1.373
C1–H20 0.983 1.088 4.520
C3–H21 1.118 1.086 -0.803
C4–H22 1.150 1.081 -1.828
C5–H23 1.202 1.090 -2.604
C5–H24 1.097 1.094 -0.156
O8–H25 0.937 0.965 1.537
C9–H26 1.154 1.090 -1.395
C9–H27 1.134 1.092 -1.309
C11–H28 1.037 1.082 1.829
C12–H29 1.082 1.080 -0.029
C16–H30 1.062 1.080 0.731
C17–H31 1.047 1.082 1.237